# Bond lengths and angles, calculated (isolated molecules, atoms numbered as in the SMILES, hydrogens last)

## COC(C(=O)O)C(=O)O

| bond | length (Å) |
| --- | --- |
| C1-O2 | 1.426 |
| O2-C3 | 1.394 |
| C3-C4 | 1.541 |
| C4=O5 | 1.197 |
| C4-O6 | 1.330 |
| C3-C7 | 1.526 |
| C7=O8 | 1.207 |
| C7-O9 | 1.320 |
| C1-H10 | 1.092 |
| C1-H11 | 1.084 |
| C1-H12 | 1.086 |
| C3-H13 | 1.099 |
| O6-H14 | 0.977 |
| O9-H15 | 0.973 |

| angle | value (degrees) |
| --- | --- |
| C1-O2-C3 | 114.3 |
| O2-C3-C4 | 113.0 |
| O2-C3-C7 | 108.3 |
| C4-C3-C7 | 112.2 |
| C3-C4-O5 | 121.4 |
| C3-C4-O6 | 115.2 |
| O5-C4-O6 | 123.3 |
| C3-C7-O8 | 121.7 |
| C3-C7-O9 | 115.2 |
| O8-C7-O9 | 123.0 |

## COC[Si@](C)(CC/C(C#N)=N\c1nnsn1)c1snnc1C#N

| bond | length (Å) |
| --- | --- |
| C1-O2 | 1.416 |
| O2-C3 | 1.419 |
| C3-Si4 | 1.880 |
| Si4-C5 | 1.856 |
| Si4-C6 | 1.880 |
| C6-C7 | 1.535 |
| C7-C8 | 1.505 |
| C8-C9 | 1.454 |
| C9#N10 | 1.157 |
| C8=N11 | 1.277 |
| N11-C12 | 1.391 |
| C12:N13 | 1.373 |
| N13:N14 | 1.296 |
| N14:S15 | 1.651 |
| S15:N16 | 1.614 |
| Si4-C17 | 1.885 |
| C17:S18 | 1.685 |
| S18:N19 | 1.674 |
| N19:N20 | 1.286 |
| N20:C21 | 1.369 |
| C21-C22 | 1.429 |
| C22#N23 | 1.158 |
| N16:C12 | 1.319 |
| C21:C17 | 1.384 |
| C1-H24 | 1.092 |
| C1-H25 | 1.093 |
| C1-H26 | 1.086 |
| C3-H27 | 1.098 |
| C3-H28 | 1.099 |
| C5-H29 | 1.091 |
| C5-H30 | 1.091 |
| C5-H31 | 1.090 |
| C6-H32 | 1.093 |
| C6-H33 | 1.094 |
| C7-H34 | 1.093 |
| C7-H35 | 1.087 |

| angle | value (degrees) |
| --- | --- |
| C1-O2-C3 | 112.6 |
| O2-C3-Si4 | 106.5 |
| C3-Si4-C5 | 111.6 |
| C3-Si4-C6 | 112.0 |
| C3-Si4-C17 | 105.8 |
| C5-Si4-C6 | 110.0 |
| C5-Si4-C17 | 109.3 |
| C6-Si4-C17 | 108.1 |
| Si4-C6-C7 | 118.0 |
| C6-C7-C8 | 113.9 |
| C7-C8-C9 | 115.0 |
| C7-C8-N11 | 129.4 |
| C9-C8-N11 | 115.6 |
| C8-C9-N10 | 175.7 |